# Cube of single atoms of N, N18, calculated

Start (Å):
N (1.22, -0.02, 0.09); N (2.65, -0.05, 0.01); N (2.87, 1.22, -0.06); N (2.76, 2.46, -0.07); N (1.66, 2.84, -0.09); N (0.40, 2.81, -0.05); N (0.03, 1.86, 0.05); N (-0.04, -0.04, 2.05); N (1.93, -0.07, 2.75); N (2.79, 0.40, 2.75); N (2.68, 1.78, 2.82); N (2.52, 2.93, 2.78); N (1.23, 2.73, 2.87); N (-0.10, 2.55, 2.76); N (0.05, 1.32, 2.78); N (2.81, 0.00, 1.46); N (2.91, 2.85, 1.46); N (-0.02, 2.83, 1.48)

Relaxed: 2 N3 and 6 N2 (nitrogen)
Energy released: 1633 kcal/mol, ±2%

Relaxed positions (Å):
N (0.03, -1.16, -0.31); N (1.03, -0.75, -0.15); N (4.11, 1.21, -0.87); N (3.22, 1.77, -1.20); N (0.97, 4.38, -1.00); N (0.43, 3.33, -0.91); N (-0.10, 2.29, -0.82); N (0.20, 0.81, 3.31); N (2.68, -1.55, 2.69); N (4.68, 1.25, 3.10); N (4.51, 1.11, 4.17); N (2.10, 3.24, 2.76); N (2.16, 3.59, 3.88); N (-1.02, 3.95, 2.47); N (-0.54, 0.00, 3.33); N (3.29, -2.32, 2.21); N (2.03, 2.89, 1.64); N (-1.43, 4.37, 1.53)

Heated to 2200 K, 1.5 ps at each temperature: 9 N2 (nitrogen)

* * *

# Fish of single atoms of Ca and F, Ca7F8

Start (Å):
F (5.61, 0.00, 0.04); Ca (3.92, 0.92, -0.06); F (2.03, 1.69, -0.11); Ca (0.32, 2.71, -0.03); F (-1.30, 1.76, 0.02); Ca (-2.72, 0.50, 0.01); F (-4.17, -0.93, -0.01); Ca (-5.73, -1.99, 0.04); F (-5.74, 0.02, 0.08); Ca (-5.72, 2.00, -0.00); F (-4.21, 0.80, -0.08); Ca (-1.16, -1.69, -0.09); F (0.21, -2.62, 0.01); Ca (2.05, -1.61, 0.05); F (3.80, -0.92, 0.07)

Relaxed: Ca7F8
Energy released: 1987 kJ/mol, ±2%

Heated to 2200 K, 1.5 ps at each temperature: Ca6F8 and Ca

* * *

# House of single atoms of C, C16

Start (Å):
C -2.82 0.13 -0.03
C -1.65 -0.03 -0.05
C -0.09 -0.01 -0.01
C 1.17 0.01 -0.02
C 2.51 0.06 -0.05
C 2.80 1.00 -0.05
C 2.84 2.33 0.10
C 2.81 3.62 -0.03
C 2.04 4.63 0.02
C 1.13 5.54 -0.04
C 0.18 6.55 -0.04
C -0.83 5.81 -0.05
C -1.65 4.84 -0.01
C -2.60 3.98 0.02
C -2.81 2.66 0.10
C -2.85 1.24 -0.04

Relaxed: C16
Energy released: 337 kcal/mol, ±2%

Relaxed positions (Å):
C -2.45 0.44 -0.03
C -1.48 -0.31 -0.03
C -0.17 -0.66 -0.04
C 1.05 -0.50 -0.03
C 2.22 0.18 -0.03
C 2.97 1.16 -0.02
C 3.32 2.47 -0.01
C 3.16 3.68 -0.01
C 2.48 4.86 0.00
C 1.50 5.60 0.01
C 0.19 5.96 0.01
C -1.02 5.79 0.01
C -2.20 5.11 0.01
C -2.94 4.14 0.00
C -3.29 2.83 -0.01
C -3.13 1.61 -0.02

* * *

# House of single atoms of Na, Na16

Start (Å):
Na -5.77 -0.08 -0.01
Na -3.08 -0.08 -0.05
Na -0.47 0.01 -0.11
Na 2.37 0.07 -0.07
Na 5.12 -0.02 -0.05
Na 5.89 2.07 -0.04
Na 5.90 4.78 0.02
Na 5.86 7.41 0.07
Na 4.15 9.50 -0.08
Na 2.13 11.38 0.08
Na 0.30 13.39 -0.02
Na -1.70 11.94 -0.07
Na -3.65 10.06 -0.01
Na -5.50 8.10 0.01
Na -5.89 5.41 0.01
Na -5.78 2.66 0.03

Relaxed: Na16
Energy released: 514 kJ/mol, ±2%

Relaxed positions (Å):
Na -5.34 0.05 0.20
Na -2.10 0.97 -0.20
Na 0.10 -1.35 -1.21
Na 1.82 1.25 -0.07
Na 4.77 -0.34 0.23
Na 5.19 3.05 0.28
Na 7.10 5.86 -0.10
Na 3.87 6.68 0.02
Na 5.14 9.61 -0.89
Na 1.90 10.11 -0.07
Na 0.37 13.13 0.32
Na -1.84 10.56 0.31
Na -5.21 10.23 0.40
Na -3.85 7.19 0.19
Na -7.01 6.18 0.12
Na -5.04 3.42 0.15

Heated to 2200 K, 1.5 ps at each temperature: 2 Na3, 3 Na2 and 4 Na

* * *

# Ladder of single atoms of Cl, Na and O, Na5Cl5O6

Start (Å):
O (-0.04, -0.01, 0.10); Cl (0.14, 4.46, 0.10); O (0.00, 6.65, -0.02); Na (0.10, 8.92, -0.14); Cl (-0.01, 11.15, 0.04); O (0.02, 13.43, -0.03); Na (4.68, 0.01, -0.04); Cl (4.64, 2.11, -0.02); O (4.73, 4.44, -0.05); Na (4.58, 6.74, 0.04); Cl (4.60, 8.95, -0.06); O (4.65, 11.00, -0.03); Na (4.72, 13.28, -0.04); Cl (2.32, 2.59, 0.07); O (2.27, 6.95, 0.01); Na (2.27, 11.34, -0.02)

Relaxed: Na5Cl5O6
Energy released: 1322 kJ/mol, ±2%

Relaxed positions (Å):
O 1.88 1.35 1.25
Cl 1.29 5.67 1.65
O -0.00 5.70 -1.71
Na 1.03 8.07 0.66
Cl 0.58 10.61 0.70
O 0.86 10.61 -1.75
Na 4.00 1.67 0.33
Cl 5.39 3.75 0.81
O 3.59 3.68 -0.75
Na 3.64 5.79 0.47
Cl 3.42 8.15 -0.52
O 4.35 12.46 -0.53
Na 5.56 14.12 -0.28
Cl 1.52 2.89 1.42
O -0.38 6.76 -1.30
Na 2.95 10.75 -0.54

Heated to 2200 K, 1.5 ps at each temperature: Na5Cl4O3, ClO and O2

* * *

# Table of single atoms of C, H and S, C7H6S8

Start (Å):
S (-3.07, -2.12, -0.08); C (-0.20, -2.11, 0.00); S (1.36, -2.10, 0.09); H (2.83, -2.08, 0.02); C (3.11, -0.95, 0.02); S (3.10, 0.47, 0.10); H (3.19, 2.02, 0.05); C (1.65, 2.03, 0.01); S (0.21, 2.15, 0.01); H (-1.35, 2.10, 0.04); C (-2.73, 2.09, 0.00); S (-3.28, 0.88, 0.10); H (-3.05, -0.60, -0.03); C (-3.00, -2.07, -1.66); S (-3.11, -1.89, -3.12); H (-3.12, 2.03, -1.65); C (-3.07, 1.97, -3.15); S (3.14, -2.11, -1.61); H (3.05, -2.07, -3.06); C (3.07, 1.99, -1.51); S (2.95, 2.09, -3.09)

Relaxed: C2H3S3, C2H3S, CS2 (carbon disulfide) and 2 CS
Energy released: 2653 kJ/mol, ±2%

Relaxed positions (Å):
S (-2.97, -2.92, -1.27); C (-0.41, -1.05, 0.71); S (0.85, -1.65, 0.10); H (4.85, -1.92, 0.24); C (4.35, -1.53, -0.63); S (4.08, 0.14, -0.51); H (2.98, 1.80, -1.58); C (0.88, 2.82, -0.43); S (-0.49, 2.39, -0.95); H (-3.47, 2.00, 1.50); C (-3.73, 2.03, 0.46); S (-3.70, 0.46, -0.39); H (-2.67, -0.06, 0.31); C (-2.04, -2.19, -2.28); S (-1.10, -1.46, -3.27); H (-4.42, 3.45, -1.12); C (-4.10, 3.13, -0.14); S (4.22, -2.60, -1.96); H (3.36, -1.83, -2.68); C (3.04, 0.72, -1.72); S (2.16, -0.01, -2.90)

Heated to 2200 K, 1.5 ps at each temperature: C2H3S3, C2H2, CS2 (carbon disulfide), 2 CS and HS